Calculated vibrations (isolated molecules, harmonic)

**C=CO[C@H](C=C)/C=C/[S@](C)=O, C8H12O2S**

Vibrational wavenumbers, cm⁻¹: 37, 57, 69, 111, 122, 142, 171, 212, 233, 241, 282, 325, 374, 391, 441, 488, 593, 623, 685, 700, 709, 783, 818, 837, 906, 950, 951, 967, 977, 985, 990, 1006, 1020, 1081, 1121, 1188, 1200, 1236, 1297, 1308, 1319, 1330, 1353, 1365, 1446, 1453, 1464, 1471, 1674, 1683, 1696, 3030, 3044, 3148, 3151, 3160, 3161, 3174, 3178, 3188, 3204, 3243, 3272
Zero-point energy: 115.6 kcal/mol
Entropy at 298.15 K (vibrations below 60 cm^-1 counted as 60): 473.1 J/(mol K)
Rotational constants (GHz): 1.327, 0.575, 0.442

**C=CO[C@H](C=C)/C=C/[S@@](C)=O, C8H12O2S**

Vibrational wavenumbers, cm⁻¹: 38, 60, 77, 112, 123, 163, 172, 219, 230, 237, 282, 309, 377, 381, 487, 552, 555, 617, 689, 697, 709, 781, 802, 842, 929, 950, 952, 959, 977, 988, 989, 1012, 1036, 1040, 1118, 1155, 1202, 1242, 1294, 1312, 1325, 1330, 1361, 1380, 1445, 1450, 1454, 1471, 1677, 1685, 1701, 2993, 3043, 3151, 3152, 3160, 3161, 3174, 3179, 3191, 3205, 3259, 3274
Zero-point energy: 115.6 kcal/mol
Entropy at 298.15 K (vibrations below 60 cm^-1 counted as 60): 470.5 J/(mol K)
Rotational constants (GHz): 1.367, 0.546, 0.457